## Calculated conformers (gas phase, atoms numbered as in the SMILES, hydrogens last, ±0.4 kJ/mol)

### C=C(C)C[C@@H](N=O)c1ccc(OC)cc1

conformer: shape, relative energy (kJ/mol)
1: C1-C2-C4-C5 -112°; C2-C4-C5-N6 65°; C4-C5-N6-O7 -118°; C4-C5-C8-C9 124°; C10-C11-O12-C13 0°, 0.0
2: C1-C2-C4-C5 -114°; C2-C4-C5-N6 64°; C4-C5-N6-O7 -116°; C4-C5-C8-C9 -59°; C10-C11-O12-C13 0°, 0.1
3: C1-C2-C4-C5 112°; C2-C4-C5-N6 174°; C4-C5-N6-O7 13°; C4-C5-C8-C9 117°; C10-C11-O12-C13 0°, 1.5
4: C1-C2-C4-C5 111°; C2-C4-C5-N6 173°; C4-C5-N6-O7 11°; C4-C5-C8-C9 116°; C10-C11-O12-C13 180°, 1.7
5: C1-C2-C4-C5 -4°; C2-C4-C5-N6 177°; C4-C5-N6-O7 -127°; C4-C5-C8-C9 152°; C10-C11-O12-C13 0°, 2.9

### C=C[C@@H](CC#CC)N=O

1: C1-C2-C3-C4 124°; C2-C3-C4-C5 -178°; C2-C3-N8-O9 121°, 0.0
2: C1-C2-C3-C4 122°; C2-C3-C4-C5 -65°; C2-C3-N8-O9 122°, 1.1
3: C1-C2-C3-C4 127°; C2-C3-C4-C5 -68°; C2-C3-N8-O9 -109°, 2.9
4: C1-C2-C3-C4 130°; C2-C3-C4-C5 -177°; C2-C3-N8-O9 -99°, 3.8
5: C1-C2-C3-C4 124°; C2-C3-C4-C5 53°; C2-C3-N8-O9 126°, 4.0

### C=C[C@@H](CCC(C)=O)N=O

1: C1-C2-C3-C4 118°; C2-C3-C4-C5 -176°; C3-C4-C5-C6 68°; C4-C5-C6-C7 -167°; C2-C3-N9-O10 136°, 0.0
2: C1-C2-C3-C4 121°; C2-C3-C4-C5 -58°; C3-C4-C5-C6 84°; C4-C5-C6-C7 -158°; C2-C3-N9-O10 130°, 3.1
3: C1-C2-C3-C4 -112°; C2-C3-C4-C5 -168°; C3-C4-C5-C6 69°; C4-C5-C6-C7 -168°; C2-C3-N9-O10 140°, 4.1
4: C1-C2-C3-C4 122°; C2-C3-C4-C5 -66°; C3-C4-C5-C6 179°; C4-C5-C6-C7 178°; C2-C3-N9-O10 129°, 4.2
5: C1-C2-C3-C4 123°; C2-C3-C4-C5 -174°; C3-C4-C5-C6 68°; C4-C5-C6-C7 -175°; C2-C3-N9-O10 -106°, 5.2